Calculated effects of one substituent (isolated molecules, 298.15 K, from a machine-learned potential, ±2 kJ/mol)

**Addition of hydrogen cyanide to the carbonyl group with C#N**

substituent	molecule	product	reaction enthalpy (kJ/mol)
amino	NC(CC=O)CC1CC1	N#CC(O)CC(N)CC1CC1	-65.1
2-thienyl	O=CCC(CC1CC1)c1cccs1	N#CC(O)CC(CC1CC1)c1cccs1	-58.1
vinyl	C=CC(CC=O)CC1CC1	C=CC(CC(O)C#N)CC1CC1	-57.2
H	O=CCCCC1CC1	N#CC(O)CCCC1CC1	-54.5
cyclopropyl	O=CCC(CC1CC1)C1CC1	N#CC(O)CC(CC1CC1)C1CC1	-53.7
methyl	CC(CC=O)CC1CC1	CC(CC(O)C#N)CC1CC1	-52.4
silyl	O=CCC([SiH3])CC1CC1	N#CC(O)CC([SiH3])CC1CC1	-51.8
benzyl	O=CCC(Cc1ccccc1)CC1CC1	N#CC(O)CC(Cc1ccccc1)CC1CC1	-51.5
difluoromethyl	O=CCC(CC1CC1)C(F)F	N#CC(O)CC(CC1CC1)C(F)F	-50.7

**Bond dissociation enthalpy**

substituent	molecule	product	bond dissociation enthalpy (kJ/mol)
ethyl	CCCNC(=O)CCO	CCCN[C]=O + [CH2]CO	379.8
vinyl	C=CCNC(=O)CCO	C=CCN[C]=O + [CH2]CO	379.9
H	CNC(=O)CCO	CN[C]=O + [CH2]CO	380.3
methylthio	CSCNC(=O)CCO	CSCN[C]=O + [CH2]CO	380.4
aminomethyl	NCCNC(=O)CCO	NCCN[C]=O + [CH2]CO	380.7
phenyl	O=C(CCO)NCc1ccccc1	O=[C]NCc1ccccc1 + [CH2]CO	381.2
fluoro	O=C(CCO)NCF	O=[C]NCF + [CH2]CO	382.1
benzyl	O=C(CCO)NCCc1ccccc1	O=[C]NCCc1ccccc1 + [CH2]CO	382.6
acetoxy	CC(=O)OCNC(=O)CCO	CC(=O)OCN[C]=O + [CH2]CO	382.9
formyl	O=CCNC(=O)CCO	O=[C]NCC=O + [CH2]CO	383.5
carboxy	O=C(O)CNC(=O)CCO	O=[C]NCC(=O)O + [CH2]CO	384.0
cyano	N#CCNC(=O)CCO	N#CCN[C]=O + [CH2]CO	384.5

**Proton affinity**

substituent	molecule	product	proton affinity (kJ/mol)
carboxy	COCC(N)C(=O)NCC(=O)O	COCC(N)C(=[OH+])NCC(=O)O	934.7
4-chlorophenyl	COCC(N)C(=O)NCc1ccc(Cl)cc1	COCC(N)C(=[OH+])NCc1ccc(Cl)cc1	941.5
4-fluorophenyl	COCC(N)C(=O)NCc1ccc(F)cc1	COCC(N)C(=[OH+])NCc1ccc(F)cc1	945.8
hydroxymethyl	COCC(N)C(=O)NCCO	COCC(N)C(=[OH+])NCCO	947.7
dimethylphosphino	COCC(N)C(=O)NCP(C)C	COCC(N)C(=[OH+])NCP(C)C	948.0
H	CNC(=O)C(N)COC	CNC(=[OH+])C(N)COC	948.4
dimethylamino	COCC(N)C(=O)NCN(C)C	COCC(N)C(=[OH+])NCN(C)C	972.8